Electron affinities of radicals (computed, isolated molecules, 298.15 K, ±0.02 eV):

| radical | anion | electron affinity (eV) |
| --- | --- | --- |
| [CH2]S(=O)(=O)c1cnn[nH]1 | [CH2-]S(=O)(=O)c1cnn[nH]1 | 2.971 |
| CS(=O)(=O)C1=CN=N[N]1 | CS(=O)(=O)c1cnn[n-]1 | 4.394 |